Geometry and vibrations of CP(C)COCOc1ccccc1, C10H15O2P (calculated, isolated molecules, Å, at the energy minimum)

28
CP(C)COCOc1ccccc1
H -0.168 -0.542 -3.539
O 1.591 -0.093 0.058
H 1.487 -0.769 1.933
C 2.787 -0.733 -2.651
C 1.785 1.070 -0.744
O 0.430 0.994 1.772
H 2.564 -1.483 -1.893
H -4.454 -0.878 1.632
H -2.602 -2.288 0.794
H 1.032 1.824 -0.502
P 1.651 0.704 -2.542
H -3.961 1.393 2.501
C -1.858 1.237 2.161
H 3.816 -0.394 -2.530
H -0.753 0.529 -2.266
C -0.819 0.433 1.696
C 1.530 0.192 1.419
H -0.293 -1.453 0.796
C -3.161 0.764 2.138
C -2.398 -1.301 1.186
C 0.038 -0.170 -2.535
H 2.772 1.502 -0.541
C -1.083 -0.839 1.197
H 0.030 -1.000 -1.831
C -3.439 -0.511 1.651
H -1.622 2.221 2.538
H 2.696 -1.180 -3.640
H 2.399 0.768 1.741

Harmonic vibrations (cm^-1): 14, 27, 56, 77, 148, 158, 179, 193, 208, 247, 255, 273, 324, 371, 420, 436, 512, 538, 617, 654, 686, 703, 730, 766, 769, 787, 795, 836, 841, 906, 911, 947, 968, 979, 983, 998, 1016, 1044, 1072, 1103, 1121, 1170, 1185, 1196, 1258, 1259, 1307, 1314, 1325, 1338, 1357, 1362, 1439, 1464, 1470, 1473, 1482, 1488, 1493, 1520, 1534, 1638, 1652, 3001, 3035, 3037, 3043, 3065, 3105, 3124, 3125, 3131, 3131, 3184, 3191, 3205, 3212, 3225
Zero-point energy: 611 kJ/mol
Entropy at 298.15 K (vibrations below 60 cm^-1 counted as 60): 492.9 J/(mol K)
Rotational constants (GHz): 1.336, 0.371, 0.333